Deprotonation enthalpies (computed, isolated molecules, 298.15 K, machine-learned potential, ±2 kJ/mol)

**NC(=O)CS(=O)(=O)NCS**

ion formed: atom; deprotonation enthalpy (kJ/mol)
- NC(=O)CS(=O)(=O)NC[S-]: S; 1354.0
- NC(=O)CS(=O)(=O)[N-]CS: N; 1387.0
- [NH-]C(=O)CS(=O)(=O)NCS: N; 1418.7
- NC(=O)[CH-]S(=O)(=O)NCS: C; 1426.6

**COC(=O)CC=CC(=O)CO**

- COC(=O)[CH-]C=CC(=O)CO: C; 1377.7
- COC(=O)CC=CC(=O)[CH-]O: C; 1468.5
- COC(=O)CC=CC(=O)C[O-]: O; 1532.1

**NN1CCC(S)C1**

- NN1CCC([S-])C1: S; 1461.0
- [NH-]N1CCC(S)C1: N; 1613.7

**CSc1ccc(C(C)=O)nn1**

- [CH2-]C(=O)c1ccc(SC)nn1: C; 1495.7